## Vibrations, calculated (gas phase, harmonic)

### NCc1cccc(C(=O)NCS)c1, C9H12N2OS

Vibrational wavenumbers, cm⁻¹: 29, 48, 53, 86, 118, 143, 193, 247, 273, 275, 332, 336, 411, 426, 433, 459, 502, 542, 584, 671, 688, 704, 752, 762, 824, 828, 858, 906, 931, 951, 1006, 1009, 1017, 1048, 1070, 1075, 1114, 1152, 1180, 1184, 1228, 1273, 1292, 1317, 1338, 1340, 1349, 1426, 1463, 1468, 1512, 1514, 1548, 1638, 1651, 1662, 1729, 2705, 2997, 3055, 3102, 3169, 3171, 3194, 3197, 3215, 3505, 3595, 3642
Zero-point energy: 529.5 kJ/mol
Entropy at 298.15 K (vibrations below 60 cm^-1 counted as 60): 481.2 J/(mol K)
Rotational constants (GHz): 1.259, 0.342, 0.288

### CC(=O)O[C@H]1C=C[C@@H](CC#N)C=C1, C10H11NO2

Vibrational wavenumbers, cm⁻¹: 23, 46, 60, 79, 101, 132, 149, 243, 263, 298, 325, 371, 421, 470, 508, 559, 580, 606, 623, 661, 755, 763, 827, 907, 935, 950, 958, 982, 1003, 1007, 1018, 1048, 1054, 1073, 1073, 1133, 1190, 1218, 1224, 1277, 1290, 1345, 1356, 1371, 1400, 1411, 1429, 1453, 1477, 1481, 1487, 1693, 1738, 1796, 2297, 3014, 3062, 3063, 3067, 3113, 3142, 3156, 3167, 3182, 3189, 3196
Zero-point energy: 504.2 kJ/mol
Entropy at 298.15 K (vibrations below 60 cm^-1 counted as 60): 473.5 J/(mol K)
Rotational constants (GHz): 2.110, 0.358, 0.345

### CC(=O)O[C@H]1C=C[C@H](CC#N)C=C1, C10H11NO2

Vibrational wavenumbers, cm⁻¹: 27, 44, 62, 81, 86, 135, 149, 205, 253, 334, 366, 370, 421, 459, 478, 559, 580, 608, 642, 659, 757, 763, 826, 907, 933, 950, 955, 978, 1002, 1011, 1016, 1051, 1054, 1072, 1073, 1136, 1188, 1217, 1223, 1277, 1290, 1345, 1357, 1370, 1400, 1411, 1427, 1452, 1477, 1480, 1488, 1692, 1736, 1796, 2297, 3013, 3060, 3062, 3067, 3112, 3143, 3157, 3166, 3182, 3189, 3196
Zero-point energy: 504.0 kJ/mol
Entropy at 298.15 K (vibrations below 60 cm^-1 counted as 60): 474.0 J/(mol K)
Rotational constants (GHz): 2.779, 0.336, 0.317

### CO[C@@H]1NCN[C@]2(CCCc3nnc[nH]3)SCN(C(C)C)[C@H]12, C14H26N6OS

Vibrational wavenumbers, cm⁻¹: 11, 20, 39, 54, 69, 76, 92, 97, 104, 127, 155, 171, 183, 209, 218, 229, 251, 262, 277, 282, 296, 320, 331, 342, 380, 402, 403, 428, 453, 511, 524, 552, 555, 594, 638, 671, 679, 691, 716, 750, 752, 756, 790, 830, 836, 868, 870, 908, 916, 929, 937, 952, 964, 985, 1009, 1028, 1033, 1039, 1048, 1060, 1072, 1078, 1104, 1111, 1116, 1136, 1148, 1156, 1164, 1170, 1187, 1198, 1199, 1217, 1228, 1232, 1239, 1271, 1275, 1287, 1308, 1309, 1320, 1336, 1343, 1358, 1370, 1371, 1388, 1402, 1403, 1407, 1417, 1419, 1426, 1445, 1469, 1474, 1481, 1482, 1486, 1490, 1491, 1495, 1497, 1511, 1512, 1512, 1521, 1524, 1535, 1586, 2958, 2971, 2998, 3009, 3019, 3023, 3033, 3036, 3049, 3061, 3064, 3079, 3089, 3097, 3103, 3103, 3106, 3116, 3117, 3128, 3139, 3148, 3277, 3464, 3542, 3672
Zero-point energy: 1093.1 kJ/mol
Entropy at 298.15 K (vibrations below 60 cm^-1 counted as 60): 653.6 J/(mol K)
Rotational constants (GHz): 0.511, 0.119, 0.109

### NC(=O)NS(=O)(=O)c1ccccc1, C7H8N2O3S

Vibrational wavenumbers, cm⁻¹: 26, 45, 81, 133, 192, 221, 292, 320, 325, 384, 406, 431, 447, 483, 531, 558, 577, 617, 622, 634, 699, 737, 765, 770, 860, 884, 947, 991, 996, 1016, 1017, 1046, 1102, 1116, 1140, 1178, 1198, 1206, 1325, 1348, 1353, 1402, 1436, 1482, 1517, 1626, 1633, 1637, 1806, 3191, 3201, 3209, 3217, 3225, 3575, 3596, 3720
Zero-point energy: 409.7 kJ/mol
Entropy at 298.15 K (vibrations below 60 cm^-1 counted as 60): 446.0 J/(mol K)
Rotational constants (GHz): 1.101, 0.560, 0.486

### C#Cc1c(N[C@@](C)(O)[P@@](C)c2ccccn2)cnc2nscc12, C16H15N4OPS

Vibrational wavenumbers, cm⁻¹: 25, 31, 52, 68, 84, 106, 110, 130, 151, 155, 175, 187, 227, 232, 250, 254, 272, 296, 305, 320, 349, 384, 404, 407, 414, 457, 476, 482, 491, 495, 538, 579, 598, 608, 623, 630, 635, 672, 695, 708, 729, 746, 752, 761, 763, 772, 791, 808, 832, 863, 887, 894, 900, 911, 916, 966, 974, 984, 998, 1014, 1017, 1065, 1094, 1108, 1123, 1130, 1151, 1171, 1195, 1208, 1262, 1275, 1305, 1318, 1322, 1372, 1385, 1407, 1438, 1453, 1462, 1470, 1471, 1486, 1489, 1497, 1501, 1538, 1580, 1609, 1625, 1630, 2153, 3042, 3048, 3129, 3133, 3140, 3143, 3183, 3190, 3200, 3204, 3214, 3242, 3454, 3455, 3508
Zero-point energy: 747.2 kJ/mol
Entropy at 298.15 K (vibrations below 60 cm^-1 counted as 60): 621.4 J/(mol K)
Rotational constants (GHz): 0.426, 0.194, 0.184